**Geometry (calculated, gas phase, Å, at the energy minimum)**

21
C8H11NO
C 1.5848 -1.0727 1.8844
H -1.3668 1.7691 1.0333
C -2.2236 0.8977 -1.2262
H 0.5692 -0.9452 -2.1602
O 2.1417 -0.9776 2.9623
H 3.2243 -0.5824 0.5499
C 0.0723 0.7221 -0.1189
C -0.4254 -0.5222 -2.1659
H -2.7787 0.5981 -0.3367
C -0.8330 0.3326 -1.2151
H -0.0613 -1.7351 0.8460
C -0.3424 1.4410 0.9366
H 2.0414 0.7166 -1.0666
C 2.1588 -0.4340 0.6622
H 0.3473 1.7116 1.7231
H -1.0869 -0.8149 -2.9690
H -2.7680 0.5487 -2.1001
H -2.2013 1.9874 -1.2428
C 1.4949 0.3232 -0.2163
N 0.4618 -1.8172 1.6982
H -0.0091 -2.1468 2.5217

Structure: C=C(C)C(=C)/C=C\C(N)=O

25
C10H14O
H -2.4339 -0.6254 -1.6971
C -0.6566 1.7405 0.7948
H 3.4180 -1.5620 -0.2217
C -2.6438 1.1169 -0.5006
H -1.8346 -0.8220 -0.0591
H 2.5710 0.3020 -1.4674
C -1.2870 1.8008 -0.5668
C 1.2827 0.2489 0.2196
C 0.4317 1.0420 1.1356
H 0.7851 -2.8523 1.6280
H -1.1817 2.2825 1.5732
H 2.4352 -3.0151 -0.0003
H 2.1596 -1.9551 -1.3834
C 1.4239 -1.1949 0.4888
H -3.5985 -0.7928 -0.3659
C -2.6359 -0.3813 -0.6527
H -0.0473 -1.2484 2.0135
C 0.6789 -1.7952 1.4293
H 0.7266 1.0381 2.1794
H -0.6552 1.3033 -1.3002
O -3.6604 1.7468 -0.3140
H 1.8291 1.9138 -0.9525
C 1.9291 0.8498 -0.7932
C 2.4150 -1.9771 -0.3233
H -1.4509 2.8359 -0.8641

Structure: C=C(C)C(=C)/C=C\CC(C)=O

24
C9H14O
C -1.1686 -1.0051 0.2208
H 0.9874 -3.7925 -1.6161
H 1.2044 2.0920 1.8972
H -1.4062 -2.0360 0.4384
C 0.2856 1.6851 1.4662
H -2.0816 2.0994 0.5188
C 0.2964 -3.1503 -1.0756
H 2.4807 -2.1524 -2.2671
H 0.3110 0.9451 -1.9434
H -0.7207 3.5776 1.7095
C 1.8615 -1.3893 -1.8173
C 0.7238 -1.7151 -1.1860
C -0.8806 2.5273 1.9743
H 0.2750 -3.4754 -0.0350
H -0.7044 -3.2952 -1.4825
C 0.3726 1.7378 -0.0260
H -1.7968 -0.2456 0.6625
H 0.1745 0.6588 1.8109
C 0.1839 0.7301 -0.8879
O -2.1309 2.0782 1.4783
H 0.6062 2.7113 -0.4480
H 2.2036 -0.3672 -1.8842
C -0.1285 -0.6799 -0.5659
H -0.9483 2.4614 3.0579

Structure: C=C(C)C(=C)/C=C\CCO